Relaxed molecules: calculated positions (Å); atoms in the order of the SMILES, hydrogens last

## C=C/C=C(/CC#N)C(=O)C(=O)OC

atom x y z
C1 1.555 -2.363 0.840
C2 0.716 -1.485 0.274
C3 1.228 -0.286 -0.364
C4 0.557 0.740 -0.929
C5 1.261 1.879 -1.635
C6 2.716 1.772 -1.591
N7 3.866 1.662 -1.542
C8 -0.909 0.904 -0.967
O9 -1.434 1.757 -1.656
C10 -1.827 0.049 -0.104
O11 -2.539 -0.818 -0.533
O12 -1.751 0.433 1.170
C13 -2.630 -0.276 2.059
H14 1.192 -3.266 1.305
H15 2.623 -2.190 0.846
H16 -0.341 -1.704 0.263
H17 2.312 -0.235 -0.403
H18 0.941 1.918 -2.676
H19 0.963 2.830 -1.194
H20 -3.662 -0.144 1.746
H21 -2.460 0.157 3.037
H22 -2.384 -1.335 2.057

## CC(=S)CC(F)F

atom x y z
C1 1.504 0.752 0.672
C2 0.560 0.633 -0.479
S3 1.006 0.815 -2.028
C4 -0.865 0.280 -0.123
C5 -1.107 -1.199 -0.313
F6 -0.324 -1.913 0.544
F7 -2.395 -1.494 -0.012
H8 1.177 1.564 1.326
H9 2.519 0.939 0.338
H10 1.466 -0.165 1.265
H11 -1.554 0.807 -0.779
H12 -1.090 0.521 0.916
H13 -0.897 -1.540 -1.326